## Calculated conformers (gas phase, atoms numbered as in the SMILES, hydrogens last, machine-learned potential, ±0.1 kcal/mol)

### C#Cc1nc2c(N)nnc(COC)c2n1C(N)=O

conformer	shape	ΔE (kcal/mol)
1	C5-C6-N7-H20 -19°; N9-C10-C11-O12 106°; C10-C11-O12-C13 -70°; C14-N15-C16-N17 47°; N15-C16-N17-H27 -173°; hydrogen bond N17-H···O12 1.84 Å	0.00
2	C5-C6-N7-H20 18°; N9-C10-C11-O12 105°; C10-C11-O12-C13 -71°; C14-N15-C16-N17 48°; N15-C16-N17-H27 -11°; hydrogen bond N17-H···O12 1.84 Å	0.11
3	C5-C6-N7-H20 -165°; N9-C10-C11-O12 129°; C10-C11-O12-C13 170°; C14-N15-C16-N17 141°; N15-C16-N17-H27 2°	1.54
4	C5-C6-N7-H20 -165°; N9-C10-C11-O12 104°; C10-C11-O12-C13 -175°; C14-N15-C16-N17 43°; N15-C16-N17-H27 -11°; hydrogen bond N17-H···O12 1.87 Å	1.81
5	C5-C6-N7-H20 -165°; N9-C10-C11-O12 127°; C10-C11-O12-C13 -71°; C14-N15-C16-N17 142°; N15-C16-N17-H27 -3°	2.02

### c1cc(CCC[C@@H]2CCC[C@@H]3SCC[C@@]34NCN[C@@H]24)on1

conformer	shape	ΔE (kcal/mol)
1	C2-C3-C4-C5 131°; C3-C4-C5-C6 -58°; C4-C5-C6-C7 175°; C5-C6-C7-C8 63°	0.00
2	C2-C3-C4-C5 26°; C3-C4-C5-C6 69°; C4-C5-C6-C7 -175°; C5-C6-C7-C8 68°	1.64
3	C2-C3-C4-C5 84°; C3-C4-C5-C6 52°; C4-C5-C6-C7 62°; C5-C6-C7-C8 -177°	3.60
4	C2-C3-C4-C5 -80°; C3-C4-C5-C6 -61°; C4-C5-C6-C7 176°; C5-C6-C7-C8 -61°	3.89
5	C2-C3-C4-C5 -7°; C3-C4-C5-C6 179°; C4-C5-C6-C7 176°; C5-C6-C7-C8 -177°	4.42

### c1cc(CCC[C@@H]2CCC[C@@H]3SCC[C@@]34NCN[C@H]24)on1

conformer	shape	ΔE (kcal/mol)
1	C2-C3-C4-C5 -118°; C3-C4-C5-C6 63°; C4-C5-C6-C7 -174°; C5-C6-C7-C8 -58°	0.00
2	C2-C3-C4-C5 121°; C3-C4-C5-C6 -59°; C4-C5-C6-C7 177°; C5-C6-C7-C8 -64°	1.01
3	C2-C3-C4-C5 107°; C3-C4-C5-C6 175°; C4-C5-C6-C7 180°; C5-C6-C7-C8 -143°	1.69
4	C2-C3-C4-C5 -127°; C3-C4-C5-C6 66°; C4-C5-C6-C7 -79°; C5-C6-C7-C8 -65°	1.99
5	C2-C3-C4-C5 41°; C3-C4-C5-C6 55°; C4-C5-C6-C7 42°; C5-C6-C7-C8 -157°	2.22